**Proton affinities, calculated (isolated molecules, 298.15 K, machine-learned potential, ±0.4 kcal/mol)**

S=CCC1CCC1:

ion formed: atom | proton affinity (kcal/mol)
[SH+]=CCC1CCC1: S | 199.4

C=CCC(C)CS:

C=CCC(C)C[SH2+]: S | 195.8